# Electron affinities of radicals (computed, gas phase, 298.15 K, ±0.5 kcal/mol)

radical: anion; electron affinity (kcal/mol)
- CC(C)(C)c1ccc([O])nc1: CC(C)(C)c1ccc([O-])nc1; 59.6
- CN(C)C1=C[N]C(=O)N=C1N: CN(C)c1c[n-]c(=O)nc1N; 61.0
- CN(C)c1c[nH]c(=O)nc1[NH]: CN(C)c1c[nH]c(=O)nc1[NH-]; 67.2